Proton affinities, calculated (gas phase, 298.15 K, ±2 kJ/mol)

COCCOC(=S)Cc1ccco1:

| ion formed | atom | proton affinity (kJ/mol) |
| --- | --- | --- |
| COCCOC(=[SH+])Cc1ccco1 | S | 885 |
| C[OH+]CCOC(=S)Cc1ccco1 | O | 872 |
| COCC[OH+]C(=S)Cc1ccco1 | O | 806 |

COC(=O)c1ccc(C#N)nn1:

| ion formed | atom | proton affinity (kJ/mol) |
| --- | --- | --- |
| COC(=O)c1ccc(C#N)n[nH+]1 | N | 877 |
| COC(=O)c1ccc(C#N)[nH+]n1 | N | 854 |
| COC(=[OH+])c1ccc(C#N)nn1 | O | 823 |
| COC(=O)c1ccc(C#[NH+])nn1 | N | 770 |
| C[OH+]C(=O)c1ccc(C#N)nn1 | O | 758 |